Calculated forces (±0.009 eV/Å), one bond to hydrogen stretched or pressed. Atoms in the order of the SMILES, hydrogens last

molecule                           bond     relaxed length (Å)  length (Å)  force on H, away from its neighbour (eV/Å)  energy above the relaxed shape (eV)
[SiH3]c1ccc(-c2ccco2)cc1           Si1–H14  1.476               1.299       4.862                                       0.377
COc1ccc(C(=O)/C=C/[C@@H](O)CF)cc1  C13–H26  1.089               0.958       6.410                                       0.368